Electron affinities of radicals, calculated (gas phase, 298.15 K, machine-learned potential, ±2 kJ/mol):

radical,anion,electron affinity (kJ/mol)
CS[CH]C(=O)N(C)CO,CS[CH-]C(=O)N(C)CO,185
CCCc1cccc(C[O])c1,CCCc1cccc(C[O-])c1,208
CSCC(=O)N(C)C[O],CSCC(=O)N(C)C[O-],264
C=CC(OC(C)=O)B([O])O,C=CC(OC(C)=O)B([O-])O,326